# Enthalpies of isomers (computed, gas phase, 298.15 K, ±0.3 kcal/mol)

## C12H9ClFNS3

isomer: ΔH relative to the lowest isomer listed (kcal/mol)
C#C[C@H]1c2c(nsc2C)S[C@H](Cl)[C@@H](S)[C@]1(F)C#C: 2.2
C#C[C@H]1c2c(nsc2C)S[C@H](Cl)[C@@H](S)[C@@]1(F)C#C: 1.8
C#C[C@H]1c2c(nsc2C)S[C@@H](Cl)[C@H](S)[C@]1(F)C#C: 0.3
C#C[C@H]1c2c(nsc2C)S[C@H](Cl)[C@H](S)[C@@]1(F)C#C: 0.0

## C7H13NS

C1CSC[C@H]2NC[C@H]2C1: 23.2
CN(C)[C@H]1CC[C@H]2S[C@H]21: 22.5
SC[C@H]1CCC[C@H]2N[C@@H]12: 21.2
C=C[C@]1(SC)CCCN1: 20.3
C1C[C@H]2CS[C@H]2CCN1: 20.3
C1CC[C@H]2SC[C@H]2NC1: 18.3
C1CS[C@H]2NCC[C@H]2C1: 3.9
C1C[C@H]2CSCN[C@@H]2C1: 3.5
C1C[C@H]2CSC[C@@H]2CN1: 1.7
C1C[C@H]2CCS[C@H]2CN1: 1.4
C1CN[C@H]2CSC[C@@H]2C1: 0.7
C1CN[C@H]2SCC[C@H]2C1: 0.0